Calculated positions (Å), molecules relaxed and distorted. Atoms in the order of the SMILES, hydrogens last

c1ccc(-c2ccc(-c3cccs3)s2)cc1

Relaxed:
26
positions
C 1.358 3.105 -3.559
C 0.899 3.747 -2.413
C 0.479 3.010 -1.315
C 0.507 1.611 -1.338
C 0.056 0.842 -0.176
C -0.426 1.305 1.023
C -0.773 0.274 1.928
C -0.556 -0.982 1.420
C -0.789 -2.264 2.056
C -0.549 -3.523 1.563
C -0.896 -4.551 2.477
C -1.393 -4.061 3.650
S -1.445 -2.349 3.649
S 0.079 -0.887 -0.180
C 0.973 0.977 -2.495
C 1.393 1.717 -3.593
H 1.683 3.681 -4.414
H 0.867 4.827 -2.373
H 0.126 3.528 -0.435
H -0.532 2.353 1.254
H -1.168 0.450 2.918
H -0.137 -3.700 0.581
H -0.781 -5.604 2.275
H -1.732 -4.609 4.513
H 1.008 -0.103 -2.540
H 1.749 1.206 -4.476

2.195 eV higher:
26
positions
C 1.310 3.225 -3.564
C 0.911 3.717 -2.491
C 0.477 3.057 -1.316
C 0.518 1.712 -1.372
C 0.062 0.851 -0.192
C -0.425 1.307 0.938
C -0.768 0.305 1.948
C -0.514 -0.974 1.425
C -0.720 -2.334 2.037
C -0.546 -3.523 1.535
C -1.013 -4.596 2.422
C -1.360 -4.054 3.643
S -1.447 -2.382 3.616
S 0.101 -0.863 -0.185
C 0.935 0.969 -2.534
C 1.452 1.758 -3.599
H 1.688 3.639 -4.404
H 0.855 4.865 -2.371
H 0.095 3.534 -0.393
H -0.554 2.336 1.217
H -1.130 0.426 2.889
H -0.190 -3.628 0.586
H -0.808 -5.602 2.268
H -1.745 -4.595 4.534
H 1.051 -0.063 -2.525
H 1.678 1.198 -4.482

CC(=O)/C=C\C(=O)CC(C)=O

Relaxed:
21
positions
C 1.080 2.350 0.231
C 0.221 1.325 0.915
O 0.684 0.454 1.624
C -1.246 1.471 0.681
C -2.124 0.560 0.242
C -1.943 -0.861 -0.162
O -2.907 -1.428 -0.642
C -0.652 -1.618 0.024
C 0.490 -1.125 -0.840
C 1.801 -1.833 -0.643
O 0.357 -0.208 -1.622
H 0.961 2.238 -0.847
H 2.118 2.208 0.510
H 0.752 3.355 0.499
H -1.616 2.479 0.833
H -3.150 0.875 0.094
H -0.853 -2.660 -0.230
H -0.328 -1.574 1.064
H 2.509 -1.520 -1.403
H 2.181 -1.572 0.346
H 1.664 -2.912 -0.670

10.218 eV higher:
21
positions
C 1.063 2.440 0.343
C 0.269 1.240 0.986
O 0.696 0.594 1.615
C -1.239 1.537 0.812
C -2.019 0.546 0.138
C -1.971 -0.755 -0.133
O -2.999 -1.407 -0.570
C -0.551 -1.483 -0.180
C 0.503 -1.218 -0.668
C 1.877 -1.745 -0.653
O 0.320 -0.318 -1.595
H 0.901 2.131 -0.789
H 2.174 2.425 0.505
H 0.814 3.396 0.416
H -1.683 2.497 0.914
H -3.129 1.076 0.060
H -1.100 -2.654 -0.001
H -0.365 -1.469 1.022
H 2.595 -1.490 -1.280
H 2.288 -1.513 0.310
H 1.514 -2.928 -0.719

C=C[C@@H](CF)S/C=C\Oc1ccccc1

1.498 eV higher:
28
positions
C 2.227 3.908 -0.970
C 1.332 3.404 -1.726
C -0.022 2.924 -1.182
C -1.172 3.582 -2.057
F -1.204 4.893 -1.894
S -0.234 1.130 -1.512
C 0.919 0.565 -0.432
C 0.975 -0.671 0.073
O 0.009 -1.558 -0.296
C -0.347 -2.500 0.680
C -0.270 -2.240 2.016
C -0.698 -3.218 2.883
C -1.225 -4.455 2.427
C -1.333 -4.651 1.076
C -0.915 -3.756 0.194
H 1.985 4.015 0.180
H 3.180 4.209 -1.271
H 1.474 3.239 -2.860
H -0.136 3.090 -0.227
H -1.037 3.413 -3.187
H -2.119 3.189 -1.691
H 1.794 1.245 -0.215
H 1.733 -1.046 0.770
H 0.207 -1.293 2.377
H -0.613 -3.053 4.012
H -1.591 -5.189 3.049
H -1.785 -5.547 0.673
H -0.927 -3.774 -0.888

Relaxed:
28
positions
C 2.207 3.926 -0.927
C 1.285 3.406 -1.735
C -0.052 2.938 -1.269
C -1.189 3.569 -2.053
F -1.168 4.940 -1.863
S -0.249 1.136 -1.514
C 0.981 0.573 -0.411
C 0.978 -0.662 0.089
O 0.022 -1.564 -0.284
C -0.362 -2.495 0.651
C -0.281 -2.260 2.018
C -0.719 -3.246 2.900
C -1.239 -4.442 2.423
C -1.324 -4.654 1.049
C -0.884 -3.685 0.159
H 2.015 4.057 0.130
H 3.167 4.245 -1.304
H 1.488 3.280 -2.793
H -0.188 3.156 -0.209
H -1.080 3.375 -3.120
H -2.151 3.194 -1.708
H 1.806 1.238 -0.195
H 1.757 -1.031 0.744
H 0.092 -1.318 2.389
H -0.660 -3.067 3.964
H -1.582 -5.199 3.113
H -1.731 -5.580 0.669
H -0.936 -3.832 -0.910

CC(=O)C[C@H]1CC[C@H](CC(C)=O)CC1

Relaxed:
34
positions
C 2.088 3.283 2.366
C 1.882 1.824 2.688
O 2.805 1.107 3.010
C 0.470 1.297 2.576
C 0.084 0.992 1.123
C 0.970 -0.092 0.516
C 0.558 -0.415 -0.916
C -0.907 -0.834 -1.000
C -1.328 -1.122 -2.444
C -0.475 -2.175 -3.113
C -0.489 -3.558 -2.508
O 0.202 -1.919 -4.086
C -1.796 0.247 -0.390
C -1.383 0.575 1.041
H 1.582 3.553 1.441
H 3.149 3.502 2.293
H 1.647 3.886 3.162
H 0.401 0.384 3.169
H -0.227 2.035 2.982
H 0.204 1.905 0.527
H 2.018 0.207 0.547
H 0.889 -0.993 1.132
H 1.204 -1.197 -1.321
H 0.706 0.466 -1.550
H -1.037 -1.745 -0.404
H -2.368 -1.459 -2.453
H -1.257 -0.212 -3.040
H -1.514 -3.911 -2.389
H 0.072 -4.239 -3.140
H -0.040 -3.530 -1.515
H -1.720 1.149 -1.005
H -2.841 -0.070 -0.419
H -1.531 -0.306 1.673
H -2.018 1.367 1.444

1.854 eV higher:
34
positions
C 2.088 3.283 2.366
C 1.697 1.967 2.624
O 2.805 1.107 3.010
C 0.470 1.297 2.576
C 0.084 0.992 1.123
C 0.970 -0.092 0.516
C 0.558 -0.415 -0.916
C -0.907 -0.834 -1.000
C -1.328 -1.122 -2.444
C -0.475 -2.175 -3.113
C -0.489 -3.558 -2.508
O 0.202 -1.919 -4.086
C -1.796 0.247 -0.390
C -1.383 0.575 1.041
H 1.582 3.553 1.441
H 3.149 3.502 2.293
H 1.647 3.886 3.162
H 0.401 0.384 3.169
H -0.227 2.035 2.982
H 0.204 1.905 0.527
H 2.018 0.207 0.547
H 0.889 -0.993 1.132
H 1.204 -1.197 -1.321
H 0.706 0.466 -1.550
H -1.037 -1.745 -0.404
H -2.368 -1.459 -2.453
H -1.257 -0.212 -3.040
H -1.514 -3.911 -2.389
H 0.072 -4.239 -3.140
H -0.040 -3.530 -1.515
H -1.720 1.149 -1.005
H -2.841 -0.070 -0.419
H -1.531 -0.306 1.673
H -2.018 1.367 1.444